# Heats of reaction, computed (isolated molecules, 298.15 K, ±2 kJ/mol)

reaction: ΔH (kJ/mol)
CCCC(=O)OCCO -> CCCC(=O)OCC=O + hydrogen, [H][H]: 83.8